## Tautomers (calculated, gas phase, 298.15 K, ±1.7 to 4 kJ/mol)

tautomer A	tautomer B	ΔH (A to B) (kJ/mol)	ΔG (A to B) (kJ/mol)
CP(CNCc1cnnc2nn[nH]c12)c1cnnnc1	CP(CNCc1c[nH]nc2nnnc1-2)c1cnnnc1	29.5	28.6
CP(CNCc1cnnc2nn[nH]c12)c1cnnnc1	CP(CNCc1cn[nH]c2nnnc1-2)c1cnnnc1	26.4	25.0
CP(CNCc1cnnc2nn[nH]c12)c1cnnnc1	CP(CNCc1cnnc2n[nH]nc12)c1cnnnc1	0.5	3.5
CP(CNCc1cnnc2nn[nH]c12)c1cnnnc1	CP(CNCc1cnnc2[nH]nnc12)c1cnnnc1	-6.8	-7.3
CP(CNO)c1nnn[nH]1	CP(CNO)c1nn[nH]n1	7.2	6.0
CP(CNOC=NO)c1c(F)cc(Cl)c2nccnc12	CP(CNOCN=O)c1c(F)cc(Cl)c2nccnc12	73.9	74.6
CP(CO)c1nn[nH]n1	CP(CO)c1nnn[nH]1	-3.3	-3.4
CP(CS(C)(=O)=O)C1(Cl)CCC(C(=O)O)Cc2[nH]nnc21	CP(CS(C)(=O)=O)C1(Cl)CCC(=C(O)O)Cc2nn[nH]c21	109.8	108.8
CP(CS(C)(=O)=O)C1(Cl)CCC(C(=O)O)Cc2[nH]nnc21	CP(CS(C)(=O)=O)C1(Cl)CCC(=C(O)O)Cc2[nH]nnc21	103.9	101.0
CP(CS(C)(=O)=O)C1(Cl)CCC(C(=O)O)Cc2[nH]nnc21	CP(CS(C)(=O)=O)C1(Cl)CCC(=C(O)O)Cc2n[nH]nc21	93.7	93.9
CP(CS(C)(=O)=O)C1(Cl)CCC(C(=O)O)Cc2[nH]nnc21	CP(CS(C)(=O)=O)C1(Cl)CCC(C(=O)O)Cc2n[nH]nc21	4.2	2.0
CP(c1c(N)c(NN)nn1C(=O)OCC(N)=O)C(S)[N+](=O)[O-]	CP(c1c(N)c(=NN)[nH]n1C(=O)OCC(=N)O)C(S)[N+](=O)[O-]	100.3	104.5
CP(c1c(N)c(NN)nn1C(=O)OCC(N)=O)C(S)[N+](=O)[O-]	CP(c1c(N)c(=NN)[nH]n1C(=O)OCC(N)=O)C(S)[N+](=O)[O-]	48.6	48.0
CP(c1c(N)c(NN)nn1C(=O)OCC(N)=O)C(S)[N+](=O)[O-]	CP(c1c(N)c(NN)nn1C(=O)OC=C(N)O)C(S)[N+](=O)[O-]	102.9	102.4
CP(c1c(N)c(NN)nn1C(=O)OCC(N)=O)C(S)[N+](=O)[O-]	CP(c1c(N)c(=NN)[nH]n1C(=O)OC=C(N)O)C(S)[N+](=O)[O-]	155.4	157.2